## Isomers of C13H13NO (computed, isolated molecules, 298.15 K, ±0.011 eV)

isomer	enthalpy above the lowest of these (eV)
N#CC[C@@H](C=O)/C=C\Cc1ccccc1	0.047
N#CC[C@@H](C=O)/C=C/Cc1ccccc1	0.000